Tautomers (computed, gas phase, 298.15 K, ±1.7 kJ/mol)

| tautomer A | tautomer B | ΔH (A to B) (kJ/mol) | ΔG (A to B) (kJ/mol) | B at equilibrium (%) |
| --- | --- | --- | --- | --- |
| C=CC(C)=O | C=CC(=C)O | 41 | 43 | <1 |
| CC#CC1CNC1=O | CC#CC1CN=C1O | 66 | 68 | <1 |
| CC#CC1CNC1=O | CC#CC1=C(O)NC1 | 103 | 104 | <1 |
| CC#CC=CCC=O | CC#CC=CC=CO | 12 | 14 | <1 |
| NCc1cccc(S)c1 | NCC1=CC=CC(=S)C1 | 97 | 98 | <1 |
| CCNC(=O)OCOC | CCN=C(O)OCOC | 84 | 84 | <1 |
| CC(=O)S | C=C(O)S | 80 | 83 | <1 |
| CC(=O)S | CC(O)=S | 17 | 20 | <1 |
| C#Cc1ccc(O)nn1 | C#Cc1ccc(=O)[nH]n1 | -25 | -25 | >99 |
| COC(=O)C(O)C(C)O | COC(O)C(O)C(C)=O | 52 | 52 | <1 |
| COC(=O)C(O)C(C)O | COC(O)C(=O)C(C)O | 69 | 69 | <1 |
| COC(=O)C(O)C(C)O | COC(O)=C(O)C(C)O | 117 | 116 | <1 |
| COC(=O)C(O)C(C)O | COC(O)C(O)=C(C)O | 94 | 92 | <1 |
| C#CCNC(=O)O | C#CCN=C(O)O | 79 | 82 | <1 |
| COCCN(C)C(C)=O | C=C(O)N(C)CCOC | 96 | 102 | <1 |
| NCC1CCC1C(N)=O | N=C(O)C1CCC1CN | 57 | 60 | <1 |
| NCC1CCC1C(N)=O | NCC1CCC1=C(N)O | 108 | 107 | <1 |
| NC(=S)CBr | N=C(S)CBr | 42 | 41 | <1 |
| NC(=S)CBr | NC(S)=CBr | 55 | 54 | <1 |